# Deprotonation enthalpy by substituent (calculated, isolated molecules, 298.15 K, ±0.5 kcal/mol)

substituent	molecule	product	deprotonation enthalpy (kcal/mol)
acetyl	CC(=O)COC(=O)NCC(C)C	CC(=O)[CH-]OC(=O)NCC(C)C	351.9
nitro	CC(C)CNC(=O)OC[N+](=O)[O-]	CC(C)CNC(=O)O[CH-][N+](=O)[O-]	353.0
methylsulfonyl	CC(C)CNC(=O)OCS(C)(=O)=O	CC(C)CNC(=O)O[CH-]S(C)(=O)=O	363.9
cyano	CC(C)CNC(=O)OCC#N	CC(C)CNC(=O)O[CH-]C#N	368.2
carbamoyl	CC(C)CNC(=O)OCC(N)=O	CC(C)CNC(=O)O[CH-]C(N)=O	373.3